## Electron affinities of radicals, computed (isolated molecules, 298.15 K, ±0.03 eV)

| radical | anion | electron affinity (eV) |
| --- | --- | --- |
| COC([O])(CC(F)(F)F)c1ccc(N)cc1 | COC([O-])(CC(F)(F)F)c1ccc(N)cc1 | 3.042 |
| COC(O)(CC(F)(F)F)c1ccc([NH])cc1 | COC(O)(CC(F)(F)F)c1ccc([NH-])cc1 | 2.026 |